Conformers (calculated, gas phase, atoms numbered as in the SMILES, hydrogens last, ±0.1 kcal/mol)

COC(=O)[C@H]1C[C@@H](C=O)C[C@H]1OC(F)(F)F

conformer	shape	relative energy (kcal/mol)
1	C1-O2-C3-O4 -2°; O2-C3-C5-C6 -174°; C6-C7-C8-O9 141°; C10-C11-O12-C13 -99°; C11-O12-C13-F14 55°	0.00
2	C1-O2-C3-O4 -2°; O2-C3-C5-C6 -174°; C6-C7-C8-O9 -121°; C10-C11-O12-C13 -100°; C11-O12-C13-F14 177°	0.30
3	C1-O2-C3-O4 -3°; O2-C3-C5-C6 150°; C6-C7-C8-O9 -124°; C10-C11-O12-C13 -149°; C11-O12-C13-F14 67°	0.31
4	C1-O2-C3-O4 -2°; O2-C3-C5-C6 142°; C6-C7-C8-O9 -46°; C10-C11-O12-C13 -150°; C11-O12-C13-F14 66°	0.31
5	C1-O2-C3-O4 -2°; O2-C3-C5-C6 -172°; C6-C7-C8-O9 -15°; C10-C11-O12-C13 -100°; C11-O12-C13-F14 57°	0.55

COC(=O)[C@H]1C[C@@H](C=O)C[C@@H]1OC(F)(F)F

conformer	shape	relative energy (kcal/mol)
1	C1-O2-C3-O4 5°; O2-C3-C5-C6 74°; C6-C7-C8-O9 -11°; C10-C11-O12-C13 146°; C11-O12-C13-F14 -64°	0.00
2	C1-O2-C3-O4 6°; O2-C3-C5-C6 73°; C6-C7-C8-O9 -8°; C10-C11-O12-C13 99°; C11-O12-C13-F14 -55°	0.06
3	C1-O2-C3-O4 -1°; O2-C3-C5-C6 -177°; C6-C7-C8-O9 137°; C10-C11-O12-C13 149°; C11-O12-C13-F14 57°	0.51
4	C1-O2-C3-O4 -2°; O2-C3-C5-C6 -175°; C6-C7-C8-O9 109°; C10-C11-O12-C13 91°; C11-O12-C13-F14 -56°	0.97
5	C1-O2-C3-O4 1°; O2-C3-C5-C6 78°; C6-C7-C8-O9 4°; C10-C11-O12-C13 148°; C11-O12-C13-F14 56°	1.31